# Conformers (computed, gas phase, atoms numbered as in the SMILES, hydrogens last, ±0.4 kJ/mol)

## CC(=O)N[C@H]1CC[C@@H](C(F)(F)F)C1=O

conformer,shape,energy above the lowest (kJ/mol)
1,C1-C2-N4-C5 173°; C2-N4-C5-C6 77°; C7-C8-C9-F10 -60°,0.00
2,C1-C2-N4-C5 172°; C2-N4-C5-C6 80°; C7-C8-C9-F10 -180°,0.09
3,C1-C2-N4-C5 171°; C2-N4-C5-C6 75°; C7-C8-C9-F10 -178°,9.43
4,C1-C2-N4-C5 172°; C2-N4-C5-C6 75°; C7-C8-C9-F10 -179°,10.07
5,C1-C2-N4-C5 -172°; C2-N4-C5-C6 -70°; C7-C8-C9-F10 -68°,11.67

## Cc1nc(COc2nc(SCNCN)oc2C(N)=O)ns1

conformer,shape,energy above the lowest (kJ/mol)
1,N3-C4-C5-O6 -27°; C4-C5-O6-C7 -58°; C5-O6-C7-N8 -19°; N8-C9-S10-C11 7°; C9-S10-C11-N12 64°,0.00
2,N3-C4-C5-O6 174°; C4-C5-O6-C7 -69°; C5-O6-C7-N8 -16°; N8-C9-S10-C11 -6°; C9-S10-C11-N12 -66°,11.19
3,N3-C4-C5-O6 -173°; C4-C5-O6-C7 71°; C5-O6-C7-N8 16°; N8-C9-S10-C11 -176°; C9-S10-C11-N12 -69°,11.73
4,N3-C4-C5-O6 -175°; C4-C5-O6-C7 -174°; C5-O6-C7-N8 -11°; N8-C9-S10-C11 3°; C9-S10-C11-N12 -68°,12.21
5,N3-C4-C5-O6 172°; C4-C5-O6-C7 -88°; C5-O6-C7-N8 -46°; N8-C9-S10-C11 -161°; C9-S10-C11-N12 -101°; hydrogen bond N14-H···O19 2.22 Å,12.73

## CO[C@H]1C[C@H](Cc2ccsc2)CN[C@@H]1C(=O)Nc1conn1

conformer,shape,energy above the lowest (kJ/mol)
1,C1-O2-C3-C4 155°; C4-C5-C6-C7 -63°; C5-C6-C7-C8 -86°; N13-C14-C15-O16 -157°; C14-C15-N17-C18 -180°; O2 on C3 axial; C6 on C5 equatorial; C15 on C14 axial,0.00
2,C1-O2-C3-C4 76°; C4-C5-C6-C7 179°; C5-C6-C7-C8 -68°; N13-C14-C15-O16 6°; C14-C15-N17-C18 -179°; hydrogen bond N17-H···O2 2.04 Å,18.56
3,C1-O2-C3-C4 78°; C4-C5-C6-C7 -179°; C5-C6-C7-C8 99°; N13-C14-C15-O16 16°; C14-C15-N17-C18 -177°; hydrogen bond N17-H···O2 2.03 Å,20.97
4,C1-O2-C3-C4 -50°; C4-C5-C6-C7 178°; C5-C6-C7-C8 96°; N13-C14-C15-O16 -156°; C14-C15-N17-C18 179°; O2 on C3 axial; C6 on C5 equatorial; C15 on C14 axial,26.86
5,C1-O2-C3-C4 72°; C4-C5-C6-C7 172°; C5-C6-C7-C8 -64°; N13-C14-C15-O16 -151°; C14-C15-N17-C18 177°,28.11

## CO[C@H]1C[C@@H](Cc2ccsc2)CN[C@@H]1C(=O)Nc1conn1

conformer,shape,energy above the lowest (kJ/mol)
1,C1-O2-C3-C4 68°; C4-C5-C6-C7 -59°; C5-C6-C7-C8 104°; N13-C14-C15-O16 28°; C14-C15-N17-C18 -177°; O2 on C3 equatorial; C6 on C5 equatorial; C15 on C14 equatorial; hydrogen bond N17-H···O2 1.88 Å,0.00
2,C1-O2-C3-C4 79°; C4-C5-C6-C7 -175°; C5-C6-C7-C8 69°; N13-C14-C15-O16 -20°; C14-C15-N17-C18 173°; O2 on C3 equatorial; C6 on C5 equatorial; C15 on C14 equatorial; hydrogen bond N17-H···O2 2.18 Å,6.86
3,C1-O2-C3-C4 76°; C4-C5-C6-C7 -60°; C5-C6-C7-C8 96°; N13-C14-C15-O16 140°; C14-C15-N17-C18 -178°; O2 on C3 equatorial; C6 on C5 equatorial; C15 on C14 equatorial,12.23
4,C1-O2-C3-C4 79°; C4-C5-C6-C7 64°; C5-C6-C7-C8 87°; N13-C14-C15-O16 142°; C14-C15-N17-C18 -179°; O2 on C3 equatorial; C6 on C5 equatorial; C15 on C14 equatorial,14.56
5,C1-O2-C3-C4 79°; C4-C5-C6-C7 -179°; C5-C6-C7-C8 69°; N13-C14-C15-O16 171°; C14-C15-N17-C18 -179°; hydrogen bond N17-H···N13 2.11 Å,18.12

## CC(=O)[C@]12CC[C@H]1[C@H](C(N)=O)[C@H]2N

conformer,shape,energy above the lowest (kJ/mol)
1,C1-C2-C4-C5 146°; C7-C8-C9-N10 -164°; C8-C9-N10-H23 173°; C8-C12-N13-H26 63°,0.00
2,C1-C2-C4-C5 -83°; C7-C8-C9-N10 -162°; C8-C9-N10-H23 174°; C8-C12-N13-H26 63°,6.44
3,C1-C2-C4-C5 -33°; C7-C8-C9-N10 -48°; C8-C9-N10-H23 180°; C8-C12-N13-H26 178°; hydrogen bond N10-H···O3 2.02 Å,6.73
4,C1-C2-C4-C5 -75°; C7-C8-C9-N10 44°; C8-C9-N10-H23 -13°; C8-C12-N13-H26 -76°,7.43

## CC(=O)[C@]12CC[C@H]1[C@@H](C(N)=O)[C@H]2N

conformer,shape,energy above the lowest (kJ/mol)
1,C1-C2-C4-C5 67°; C7-C8-C9-N10 107°; C8-C9-N10-H23 1°; C8-C12-N13-H26 -86°; hydrogen bond N10-H···N13 1.96 Å,0.00
2,C1-C2-C4-C5 -68°; C7-C8-C9-N10 -103°; C8-C9-N10-H23 3°; C8-C12-N13-H26 33°; hydrogen bond N13-H···O11 2.14 Å,0.23
3,C1-C2-C4-C5 -58°; C7-C8-C9-N10 -35°; C8-C9-N10-H23 10°; C8-C12-N13-H26 -173°; hydrogen bond N13-H···O11 2.15 Å,7.05
4,C1-C2-C4-C5 -70°; C7-C8-C9-N10 137°; C8-C9-N10-H23 175°; C8-C12-N13-H26 -161°; hydrogen bond N10-H···N13 2.05 Å,8.27